Conformers of C/C=C/C=C\C=C/[N+](=O)[O-], calculated (isolated molecules, atoms numbered as in the SMILES, hydrogens last, machine-learned potential, ±0.4 kJ/mol):

conformer  shape                                                  energy above the lowest (kJ/mol)
1          C2-C3-C4-C5 179°; C4-C5-C6-C7 -179°; C6-C7-N8-O9 179°  0.0
2          C2-C3-C4-C5 41°; C4-C5-C6-C7 -169°; C6-C7-N8-O9 -177°  11.4
3          C2-C3-C4-C5 -174°; C4-C5-C6-C7 47°; C6-C7-N8-O9 33°    20.4